**Bond strengths, computed (isolated molecules, 298.15 K, ±2 kJ/mol)**

Fc1ccc(Cl)c(C(F)(F)F)c1:

| bond | radicals formed | bond dissociation enthalpy (kJ/mol) |
| --- | --- | --- |
| C-F | [F] + FC(F)(F)c1c[c]ccc1Cl | 528.0 |
| C-Cl | Fc1cc[c]c(C(F)(F)F)c1 + [Cl] | 398.1 |
| C-C | Fc1c[c]c(Cl)cc1 + F[C](F)F | 453.6 |
| C-F | F[C](F)c1cc(F)ccc1Cl + [F] | 498.8 |
| C-H | Fc1[c]cc(Cl)c(C(F)(F)F)c1 + [H] | 484.8 |
| C-H | Fc1c[c]c(Cl)c(C(F)(F)F)c1 + [H] | 481.8 |
| C-H | Fc1[c]c(C(F)(F)F)c(Cl)cc1 + [H] | 488.7 |

N#Cc1cc(Cc2ccccc2)ccc1CO:

| bond | radicals formed | bond dissociation enthalpy (kJ/mol) |
| --- | --- | --- |
| C-C | [C]#N + OCc1[c]cc(Cc2ccccc2)cc1 | 561.3 |
| C-C | N#Cc1c[c]ccc1CO + [CH2]c1ccccc1 | 383.5 |
| C-C | [CH2]c1ccc(CO)c(C#N)c1 + [c]1ccccc1 | 379.8 |
| C-C | N#Cc1[c]ccc(Cc2ccccc2)c1 + [CH2]O | 424.9 |
| C-O | [CH2]c1ccc(Cc2ccccc2)cc1C#N + [OH] | 336.3 |
| C-H | N#Cc1[c]c(Cc2ccccc2)ccc1CO + [H] | 478.2 |
| C-H | N#Cc1cc([CH]c2ccccc2)ccc1CO + [H] | 346.8 |
| C-H | N#Cc1cc(Cc2[c]cccc2)ccc1CO + [H] | 471.0 |
| C-H | N#Cc1cc(Cc2c[c]ccc2)ccc1CO + [H] | 471.0 |
| C-H | N#Cc1cc(Cc2cc[c]cc2)ccc1CO + [H] | 472.8 |
| C-H | N#Cc1cc(Cc2ccccc2)[c]cc1CO + [H] | 471.4 |
| C-H | N#Cc1cc(Cc2ccccc2)c[c]c1CO + [H] | 473.8 |
| C-H | N#Cc1cc(Cc2ccccc2)ccc1[CH]O + [H] | 340.4 |
| O-H | N#Cc1cc(Cc2ccccc2)ccc1C[O] + [H] | 438.8 |

N#Cc1cc(N)ccc1C(N)=O:

| bond | radicals formed | bond dissociation enthalpy (kJ/mol) |
| --- | --- | --- |
| C-C | [C]#N + NC(=O)c1[c]cc(N)cc1 | 547.4 |
| C-N | N#Cc1c[c]ccc1C(N)=O + [NH2] | 446.8 |
| C-C | N#Cc1[c]ccc(N)c1 + N[C]=O | 431.5 |
| C-N | N#Cc1cc(N)ccc1[C]=O + [NH2] | 413.8 |
| C-H | N#Cc1[c]c(N)ccc1C(N)=O + [H] | 481.3 |
| N-H | N#Cc1cc([NH])ccc1C(N)=O + [H] | 392.5 |
| C-H | N#Cc1cc(N)[c]cc1C(N)=O + [H] | 475.2 |
| C-H | N#Cc1cc(N)c[c]c1C(N)=O + [H] | 480.0 |
| N-H | N#Cc1cc(N)ccc1C([NH])=O + [H] | 471.7 |

N#Cc1ccc([N+](=O)[O-])cc1S:

| bond | radicals formed | bond dissociation enthalpy (kJ/mol) |
| --- | --- | --- |
| C-C | [C]#N + O=[N+]([O-])c1cc[c]c(S)c1 | 555.5 |
| C-S | N#Cc1[c]cc([N+](=O)[O-])cc1 + [SH] | 378.4 |
| C-H | N#Cc1[c]cc([N+](=O)[O-])cc1S + [H] | 481.3 |
| C-H | N#Cc1c[c]c([N+](=O)[O-])cc1S + [H] | 489.4 |
| C-H | N#Cc1ccc([N+](=O)[O-])[c]c1S + [H] | 488.5 |
| S-H | N#Cc1ccc([N+](=O)[O-])cc1[S] + [H] | 354.8 |
| C-N | N#Cc1cc[c]cc1S + O=[N+][O-] | 297.1 |

NC(=O)c1cc(CO)ccc1C(F)(F)F:

| bond | radicals formed | bond dissociation enthalpy (kJ/mol) |
| --- | --- | --- |
| C-N | [NH2] + O=[C]c1cc(CO)ccc1C(F)(F)F | 410.7 |
| C-C | N[C]=O + OCc1c[c]c(C(F)(F)F)cc1 | 409.6 |
| C-C | NC(=O)c1c[c]ccc1C(F)(F)F + [CH2]O | 418.3 |
| C-O | [CH2]c1ccc(C(F)(F)F)c(C(N)=O)c1 + [OH] | 341.0 |
| C-C | NC(=O)c1[c]ccc(CO)c1 + F[C](F)F | 439.0 |
| C-F | NC(=O)c1cc(CO)ccc1[C](F)F + [F] | 501.6 |
| N-H | [NH]C(=O)c1cc(CO)ccc1C(F)(F)F + [H] | 472.2 |
| C-H | NC(=O)c1[c]c(CO)ccc1C(F)(F)F + [H] | 479.4 |
| C-H | NC(=O)c1cc([CH]O)ccc1C(F)(F)F + [H] | 343.9 |
| O-H | NC(=O)c1cc(C[O])ccc1C(F)(F)F + [H] | 439.8 |
| C-H | NC(=O)c1cc(CO)[c]cc1C(F)(F)F + [H] | 478.9 |
| C-H | NC(=O)c1cc(CO)c[c]c1C(F)(F)F + [H] | 475.4 |

NC(=O)c1ccc(Br)c(C2CC2)c1:

| bond | radicals formed | bond dissociation enthalpy (kJ/mol) |
| --- | --- | --- |
| C-N | [NH2] + O=[C]c1ccc(Br)c(C2CC2)c1 | 410.4 |
| C-C | N[C]=O + Brc1cc[c]cc1C1CC1 | 422.1 |
| C-Br | NC(=O)c1cc[c]c(C2CC2)c1 + [Br] | 339.8 |
| C-C | NC(=O)c1c[c]c(Br)cc1 + [CH]1CC1 | 477.5 |
| N-H | [NH]C(=O)c1ccc(Br)c(C2CC2)c1 + [H] | 461.7 |
| C-H | NC(=O)c1[c]cc(Br)c(C2CC2)c1 + [H] | 464.9 |
| C-H | NC(=O)c1c[c]c(Br)c(C2CC2)c1 + [H] | 476.5 |
| C-H | NC(=O)c1ccc(Br)c([C]2CC2)c1 + [H] | 408.4 |
| C-H | NC(=O)c1ccc(Br)c(C2[CH]C2)c1 + [H] | 453.3 |
| C-H | NC(=O)c1[c]c(C2CC2)c(Br)cc1 + [H] | 462.2 |

NC(=O)c1ccc(Br)cc1C(N)=O:

| bond | radicals formed | bond dissociation enthalpy (kJ/mol) |
| --- | --- | --- |
| C-N | [NH2] + NC(=O)c1cc(Br)ccc1[C]=O | 413.5 |
| C-C | N[C]=O + NC(=O)c1[c]ccc(Br)c1 | 411.0 |
| C-Br | NC(=O)c1c[c]ccc1C(N)=O + [Br] | 342.7 |
| C-C | NC(=O)c1[c]cc(Br)cc1 + N[C]=O | 407.3 |
| C-N | NC(=O)c1ccc(Br)cc1[C]=O + [NH2] | 414.3 |
| N-H | [NH]C(=O)c1ccc(Br)cc1C(N)=O + [H] | 476.1 |
| C-H | NC(=O)c1[c]cc(Br)cc1C(N)=O + [H] | 470.0 |
| C-H | NC(=O)c1c[c]c(Br)cc1C(N)=O + [H] | 478.4 |
| C-H | NC(=O)c1[c]c(Br)ccc1C(N)=O + [H] | 474.4 |
| N-H | [NH]C(=O)c1cc(Br)ccc1C(N)=O + [H] | 477.2 |

NC(=O)c1ccc(Cc2ccccc2)cc1O:

| bond | radicals formed | bond dissociation enthalpy (kJ/mol) |
| --- | --- | --- |
| C-N | [NH2] + O=[C]c1ccc(Cc2ccccc2)cc1O | 420.4 |
| C-C | N[C]=O + Oc1[c]ccc(Cc2ccccc2)c1 | 455.4 |
| C-C | NC(=O)c1cc[c]cc1O + [CH2]c1ccccc1 | 381.3 |
| C-C | [CH2]c1ccc(C(N)=O)c(O)c1 + [c]1ccccc1 | 379.8 |
| C-O | NC(=O)c1[c]cc(Cc2ccccc2)cc1 + [OH] | 488.0 |
| N-H | [NH]C(=O)c1ccc(Cc2ccccc2)cc1O + [H] | 467.6 |
| C-H | NC(=O)c1[c]cc(Cc2ccccc2)cc1O + [H] | 460.1 |
| C-H | NC(=O)c1c[c]c(Cc2ccccc2)cc1O + [H] | 477.4 |
| C-H | NC(=O)c1ccc([CH]c2ccccc2)cc1O + [H] | 348.5 |
| C-H | NC(=O)c1ccc(Cc2[c]cccc2)cc1O + [H] | 471.1 |
| C-H | NC(=O)c1ccc(Cc2c[c]ccc2)cc1O + [H] | 471.1 |
| C-H | NC(=O)c1ccc(Cc2cc[c]cc2)cc1O + [H] | 472.5 |
| C-H | NC(=O)c1ccc(Cc2ccccc2)[c]c1O + [H] | 481.4 |
| O-H | NC(=O)c1ccc(Cc2ccccc2)cc1[O] + [H] | 378.2 |